# Bond lengths and angles, computed (isolated molecules, atoms numbered as in the SMILES, hydrogens last)

## C[C@H](O)/C=C\[Si](C)(C)C

bond	length (Å)
C1-C2	1.514
C2-O3	1.428
C2-C4	1.499
C4=C5	1.341
C5-Si6	1.874
Si6-C7	1.870
Si6-C8	1.871
Si6-C9	1.867

angle	value (degrees)
C1-C2-O3	106.5
C1-C2-C4	111.9
O3-C2-C4	110.2
C2-C4-C5	125.5
C4-C5-Si6	128.0
C5-Si6-C7	111.3
C5-Si6-C8	110.6
C5-Si6-C9	106.7
C7-Si6-C8	109.9
C7-Si6-C9	109.1
C8-Si6-C9	109.1

## C[C@](N)(F)C#N

bond	length (Å)
C1-C2	1.512
C2-N3	1.412
C2-F4	1.406
C2-C5	1.482
C5#N6	1.155

angle	value (degrees)
C1-C2-N3	111.7
C1-C2-F4	107.2
C1-C2-C5	111.3
N3-C2-F4	112.1
N3-C2-C5	109.0
F4-C2-C5	105.4
C2-C5-N6	179.0